Reaction thermochemistry (computed, isolated molecules, 298.15 K, ±0.6 kcal/mol)

| reaction | ΔH (kcal/mol) | ΔG (kcal/mol) |
| --- | --- | --- |
| CSN1C=CCC1 + chlorine, ClCl → CSN1C=CCC1Cl + hydrogen chloride, Cl | -34.2 | -33.4 |
| CN(CC(=O)O)C(=O)CCl + chlorine, ClCl → O=C(O)CN(CCl)C(=O)CCl + hydrogen chloride, Cl | -28.7 | -27.8 |